Effects of one substituent (calculated, gas phase, 298.15 K, ±2 kJ/mol)

**Bond dissociation enthalpy**

substituent: molecule | product | bond dissociation enthalpy (kJ/mol)
- methylsulfonyl: CS(=O)(=O)[SiH2]OCS | CS(=O)(=O)[SiH]OCS + [H] | 383
- carboxy: O=C(O)[SiH2]OCS | O=C(O)[SiH]OCS + [H] | 383
- H: [SiH3]OCS | [SiH2]OCS + [H] | 383
- isopropyl: CC(C)[SiH2]OCS | CC(C)[SiH]OCS + [H] | 387
- hydroxy: O[SiH2]OCS | O[SiH]OCS + [H] | 398
- acetoxy: CC(=O)O[SiH2]OCS | CC(=O)O[SiH]OCS + [H] | 408

- aminomethyl: CS(=O)(=O)c1cnc(CN)cn1 | CS(=O)(=O)c1[c]nc(CN)cn1 + [H] | 459
- cyclopropyl: CS(=O)(=O)c1cnc(C2CC2)cn1 | CS(=O)(=O)c1[c]nc(C2CC2)cn1 + [H] | 459
- ethynyl: C#Cc1cnc(S(C)(=O)=O)cn1 | C#Cc1cnc(S(C)(=O)=O)[c]n1 + [H] | 461
- methylthio: CSc1cnc(S(C)(=O)=O)cn1 | CSc1cnc(S(C)(=O)=O)[c]n1 + [H] | 463
- hydroxy: CS(=O)(=O)c1cnc(O)cn1 | CS(=O)(=O)c1[c]nc(O)cn1 + [H] | 463
- methoxy: COc1cnc(S(C)(=O)=O)cn1 | COc1cnc(S(C)(=O)=O)[c]n1 + [H] | 464
- nitro: CS(=O)(=O)c1cnc([N+](=O)[O-])cn1 | CS(=O)(=O)c1[c]nc([N+](=O)[O-])cn1 + [H] | 467
- fluoro: CS(=O)(=O)c1cnc(F)cn1 | CS(=O)(=O)c1[c]nc(F)cn1 + [H] | 467

**Hydration of the carbonyl group with O**

substituent: molecule | product | reaction enthalpy (kJ/mol)
- carbamoyl: NC(=O)CC(=O)CC(=O)OO | NC(=O)CC(O)(O)CC(=O)OO | -50
- methylsulfonyl: CS(=O)(=O)CC(=O)CC(=O)OO | CS(=O)(=O)CC(O)(O)CC(=O)OO | -46
- cyano: N#CCC(=O)CC(=O)OO | N#CCC(O)(O)CC(=O)OO | -46
- methoxycarbonyl: COC(=O)CC(=O)CC(=O)OO | COC(=O)CC(O)(O)CC(=O)OO | -44
- H: CC(=O)CC(=O)OO | CC(O)(O)CC(=O)OO | -41
- hydroxymethyl: O=C(CCO)CC(=O)OO | O=C(CC(O)(O)CCO)OO | -37
- isopropyl: CC(C)CC(=O)CC(=O)OO | CC(C)CC(O)(O)CC(=O)OO | -32